Computed conformers (isolated molecules, atoms numbered as in the SMILES, hydrogens last, ±0.4 kJ/mol):

CC(=O)CCC(=O)/C=C/S(C)(=O)=O

conformer,shape,relative energy (kJ/mol)
1,C1-C2-C4-C5 -162°; C2-C4-C5-C6 67°; C4-C5-C6-O7 7°; C5-C6-C8-C9 -177°; C8-C9-S10-C11 117°,0.0
2,C1-C2-C4-C5 -163°; C2-C4-C5-C6 66°; C4-C5-C6-O7 10°; C5-C6-C8-C9 175°; C8-C9-S10-C11 116°,0.1
3,C1-C2-C4-C5 -174°; C2-C4-C5-C6 67°; C4-C5-C6-O7 42°; C5-C6-C8-C9 33°; C8-C9-S10-C11 -112°,1.9
4,C1-C2-C4-C5 -172°; C2-C4-C5-C6 65°; C4-C5-C6-O7 32°; C5-C6-C8-C9 23°; C8-C9-S10-C11 -112°,2.5

CC(=O)CCC(=O)/C=C/[N+](=O)[O-]

conformer,shape,relative energy (kJ/mol)
1,C1-C2-C4-C5 163°; C2-C4-C5-C6 -67°; C4-C5-C6-O7 -9°; C5-C6-C8-C9 -177°; C8-C9-N10-O11 1°,0.0
2,C1-C2-C4-C5 159°; C2-C4-C5-C6 -66°; C4-C5-C6-O7 -6°; C5-C6-C8-C9 178°; C8-C9-N10-O11 -179°,0.1
3,C1-C2-C4-C5 161°; C2-C4-C5-C6 -68°; C4-C5-C6-O7 -6°; C5-C6-C8-C9 -1°; C8-C9-N10-O11 1°,1.2
4,C1-C2-C4-C5 175°; C2-C4-C5-C6 -66°; C4-C5-C6-O7 -42°; C5-C6-C8-C9 -32°; C8-C9-N10-O11 -179°,2.6
5,C1-C2-C4-C5 -180°; C2-C4-C5-C6 -180°; C4-C5-C6-O7 0°; C5-C6-C8-C9 -180°; C8-C9-N10-O11 0°,5.0

CC(=O)CCC(=O)/C=C/[Si](C)(C)C

conformer,shape,relative energy (kJ/mol)
1,C1-C2-C4-C5 151°; C2-C4-C5-C6 -67°; C4-C5-C6-O7 -2°; C5-C6-C8-C9 -1°; C8-C9-Si10-C11 -1°,0.0
2,C1-C2-C4-C5 -146°; C2-C4-C5-C6 66°; C4-C5-C6-O7 1°; C5-C6-C8-C9 178°; C8-C9-Si10-C11 -1°,1.7
3,C1-C2-C4-C5 174°; C2-C4-C5-C6 175°; C4-C5-C6-O7 -1°; C5-C6-C8-C9 -2°; C8-C9-Si10-C11 -3°,4.3
4,C1-C2-C4-C5 150°; C2-C4-C5-C6 -66°; C4-C5-C6-O7 -3°; C5-C6-C8-C9 -1°; C8-C9-Si10-C11 -61°,4.7
5,C1-C2-C4-C5 180°; C2-C4-C5-C6 -180°; C4-C5-C6-O7 1°; C5-C6-C8-C9 -176°; C8-C9-Si10-C11 -117°,6.2

CC(=O)CCC(=O)/C=C/c1ccc(N)cc1

conformer,shape,relative energy (kJ/mol)
1,C1-C2-C4-C5 -146°; C2-C4-C5-C6 67°; C4-C5-C6-O7 0°; C5-C6-C8-C9 1°; C8-C9-C10-C11 0°,0.0
2,C1-C2-C4-C5 147°; C2-C4-C5-C6 -66°; C4-C5-C6-O7 -1°; C5-C6-C8-C9 179°; C8-C9-C10-C11 0°,0.6
3,C1-C2-C4-C5 173°; C2-C4-C5-C6 177°; C4-C5-C6-O7 -1°; C5-C6-C8-C9 0°; C8-C9-C10-C11 -3°,4.0
4,C1-C2-C4-C5 174°; C2-C4-C5-C6 176°; C4-C5-C6-O7 -2°; C5-C6-C8-C9 179°; C8-C9-C10-C11 -2°,5.1